## Calculated enthalpies of homolysis (isolated molecules, 298.15 K, ±2 kJ/mol)

### CCC(C)C=O

bond,radicals formed,enthalpy of homolysis (kJ/mol)
C-C,ethyl radical ([CH2]C) + C[CH]C=O,325.5
C-C,CC[CH]C=O + methyl radical ([CH3]),332.8
C-C,C[CH]CC + formyl radical ([CH]=O),342.5
C-H,CC[C](C)C=O + hydrogen atom ([H]),360.4
C-H,CCC(C)[C]=O + hydrogen atom ([H]),372.5
C-C,methyl radical ([CH3]) + [CH2]C(C)C=O,374.4
C-H,C[CH]C(C)C=O + hydrogen atom ([H]),411.7
C-H,[CH2]C(C=O)CC + hydrogen atom ([H]),424.8
C-H,[CH2]CC(C)C=O + hydrogen atom ([H]),424.9

### SC1(S)OCCC1Br

bond,radicals formed,enthalpy of homolysis (kJ/mol)
C-S,sulfanyl radical ([SH]) + S[C]1OCCC1Br,253.3
C-Br,SC1(S)[CH]CCO1 + bromine atom ([Br]),275.7
S-H,[S]C1(S)OCCC1Br + hydrogen atom ([H]),352.8
C-H,SC1(S)OCC[C]1Br + hydrogen atom ([H]),399.8
C-H,SC1(S)OC[CH]C1Br + hydrogen atom ([H]),400.5
C-H,SC1(S)O[CH]CC1Br + hydrogen atom ([H]),400.9

### C1NCC2CCC2CO1

bond,radicals formed,enthalpy of homolysis (kJ/mol)
C-H,[CH]1NCOCC2CCC12 + hydrogen atom ([H]),392.7
C-H,[CH]1NCC2CCC2CO1 + hydrogen atom ([H]),398.5
N-H,C1[N]CC2CCC2CO1 + hydrogen atom ([H]),404.8
C-H,[CH]1OCNCC2CCC12 + hydrogen atom ([H]),405.5
C-H,C1NC[C]2CCC2CO1 + hydrogen atom ([H]),406.0
C-H,C1NCC2CC[C]2CO1 + hydrogen atom ([H]),408.6
C-H,[CH]1CC2COCNCC12 + hydrogen atom ([H]),412.4
C-H,[CH]1CC2CNCOCC12 + hydrogen atom ([H]),415.8

### NCCC(=O)Cl

bond,radicals formed,enthalpy of homolysis (kJ/mol)
C-C,[CH2]N + [CH2]C(=O)Cl,333.0
C-Cl,NCC[C]=O + chlorine atom ([Cl]),354.9
C-N,amino radical ([NH2]) + [CH2]CC(=O)Cl,363.7
C-C,[CH2]CN + O=[C]Cl,370.7
C-H,N[CH]CC(=O)Cl + hydrogen atom ([H]),385.5
C-H,NC[CH]C(=O)Cl + hydrogen atom ([H]),395.0
N-H,[NH]CCC(=O)Cl + hydrogen atom ([H]),423.4

### CN(C=O)CC1CCC1

bond,radicals formed,enthalpy of homolysis (kJ/mol)
C-C,[CH2]N(C)C=O + [CH]1CCC1,348.9
C-N,methyl radical ([CH3]) + O=C[N]CC1CCC1,383.6
C-N,C[N]C=O + [CH2]C1CCC1,386.8
C-H,[CH2]N(C=O)CC1CCC1 + hydrogen atom ([H]),388.5
C-N,C[N]CC1CCC1 + formyl radical ([CH]=O),390.7
C-H,CN([CH]C1CCC1)C=O + hydrogen atom ([H]),390.9
C-H,CN([C]=O)CC1CCC1 + hydrogen atom ([H]),392.8
C-H,CN(C=O)C[C]1CCC1 + hydrogen atom ([H]),411.2
C-H,CN(C=O)CC1C[CH]C1 + hydrogen atom ([H]),416.7
C-H,CN(C=O)CC1[CH]CC1 + hydrogen atom ([H]),418.3

### CSC(C)OC(C)=O

bond,radicals formed,enthalpy of homolysis (kJ/mol)
C-S,C[S] + C[CH]OC(C)=O,297.6
C-S,methyl radical ([CH3]) + CC(=O)OC(C)[S],308.3
C-O,C[CH]SC + CC([O])=O,346.1
C-C,CS[CH]OC(C)=O + methyl radical ([CH3]),360.5
C-C,CSC(C)O[C]=O + methyl radical ([CH3]),391.8
C-H,[CH2]SC(C)OC(C)=O + hydrogen atom ([H]),397.7
C-O,CSC(C)[O] + acetyl radical (C[C]=O),398.2
C-H,CS[C](C)OC(C)=O + hydrogen atom ([H]),398.4
C-H,[CH2]C(=O)OC(C)SC + hydrogen atom ([H]),412.0
C-H,[CH2]C(OC(C)=O)SC + hydrogen atom ([H]),426.2

### CCCCCS(C)(=O)=O

bond,radicals formed,enthalpy of homolysis (kJ/mol)
C-S,CCCCC[S](=O)=O + methyl radical ([CH3]),298.3
C-S,[CH2]CCCC + C[S](=O)=O,303.0
C-C,[CH2]CC + [CH2]CS(C)(=O)=O,370.1
C-C,ethyl radical ([CH2]C) + [CH2]CCS(C)(=O)=O,372.5
C-C,methyl radical ([CH3]) + [CH2]CCCS(C)(=O)=O,375.5
C-C,[CH2]CCC + [CH2]S(C)(=O)=O,387.9
C-H,CCC[CH]CS(C)(=O)=O + hydrogen atom ([H]),409.2
C-H,C[CH]CCCS(C)(=O)=O + hydrogen atom ([H]),412.6
C-H,CC[CH]CCS(C)(=O)=O + hydrogen atom ([H]),415.3
C-H,CCCC[CH]S(C)(=O)=O + hydrogen atom ([H]),421.6
C-H,[CH2]CCCCS(C)(=O)=O + hydrogen atom ([H]),425.2
C-H,[CH2]S(=O)(=O)CCCCC + hydrogen atom ([H]),437.6

### CCc1coc(OC)n1

bond,radicals formed,enthalpy of homolysis (kJ/mol)
C-O,CCc1coc([O])n1 + methyl radical ([CH3]),229.7
C-C,methyl radical ([CH3]) + [CH2]c1coc(OC)n1,325.7
C-H,C[CH]c1coc(OC)n1 + hydrogen atom ([H]),365.6
C-H,[CH2]Oc1nc(CC)co1 + hydrogen atom ([H]),417.6
C-H,[CH2]Cc1coc(OC)n1 + hydrogen atom ([H]),428.2
C-C,ethyl radical ([CH2]C) + COc1n[c]co1,463.1
C-O,CCc1co[c]n1 + methoxy radical (C[O]),470.8
C-H,CCc1[c]oc(OC)n1 + hydrogen atom ([H]),509.9